# Enthalpies of isomers of C15H20N2O2, computed (gas phase, 298.15 K, ±0.3 kcal/mol)

| isomer | ΔH relative to the lowest isomer listed (kcal/mol) |
| --- | --- |
| O=[N+]([O-])[C@]12CCCC[C@H]1[C@@H](Nc1ccccc1)CC2 | 0.0 |
| O=[N+]([O-])[C@]12CCCC[C@H]1[C@H](Nc1ccccc1)CC2 | 0.1 |
| O=[N+]([O-])[C@]12CCCC[C@@H]1[C@H](Nc1ccccc1)CC2 | 2.9 |
| O=[N+]([O-])[C@]12CCCC[C@@H]1[C@@H](Nc1ccccc1)CC2 | 2.0 |